**Calculated enthalpies of homolysis of CC(C)(C)c1cc(C=O)ccc1S (isolated molecules, 298.15 K, ±2 kJ/mol)**

bond: radicals formed | enthalpy of homolysis (kJ/mol)
C-C: [CH3] (methyl radical) + C[C](C)c1cc(C=O)ccc1S | 318
S-H: CC(C)(C)c1cc(C=O)ccc1[S] + [H] (hydrogen atom) | 342
C-S: CC(C)(C)c1[c]ccc(C=O)c1 + [SH] (sulfanyl radical) | 347
C-H: CC(C)(C)c1cc([C]=O)ccc1S + [H] (hydrogen atom) | 380
C-C: C[C](C)C (tert-butyl radical) + O=Cc1c[c]c(S)cc1 | 398
C-H: [CH2]C(C)(C)c1cc(C=O)ccc1S + [H] (hydrogen atom) | 416
C-C: CC(C)(C)c1c[c]ccc1S + [CH]=O (formyl radical) | 420
C-H: CC(C)(C)c1cc(C=O)c[c]c1S + [H] (hydrogen atom) | 467
C-H: CC(C)(C)c1[c]c(C=O)ccc1S + [H] (hydrogen atom) | 469
C-H: CC(C)(C)c1cc(C=O)[c]cc1S + [H] (hydrogen atom) | 476